# Computed geometry (gas phase, Å, at the energy minimum)

## ON[C@H]1SCC[C@]1(O)C(F)F, C5H9F2NO2S

20
ON[C@H]1SCC[C@]1(O)C(F)F C5H9F2NO2S
O 0.1353 2.9266 -0.6192
N -0.4494 1.9885 0.2864
C 0.4334 0.8259 0.4284
S 0.5464 0.3217 2.1727
C -0.0626 -1.3645 1.8789
C 0.2605 -1.6395 0.4195
C -0.1651 -0.3876 -0.3293
O -1.5682 -0.3217 -0.3112
C 0.2730 -0.4344 -1.7844
F 1.6238 -0.5153 -1.8811
F -0.1032 0.7066 -2.4296
H -0.2959 2.7278 -1.4546
H -0.4771 2.4929 1.1626
H 1.4228 1.0803 0.0515
H -1.1325 -1.4119 2.0602
H 0.4575 -2.0366 2.5559
H 1.3307 -1.7999 0.2914
H -0.2813 -2.5070 0.0417
H -1.7774 0.6233 -0.2244
H -0.1707 -1.2752 -2.3153

Rotational constants (GHz): 1.255, 0.897, 0.676

## C=CCC(=O)c1cccc(OC)c1, C11H12O2

25
C=CCC(=O)c1cccc(OC)c1 C11H12O2
C -3.1334 3.4318 -0.9552
C -2.7190 2.2083 -1.2749
C -1.2916 1.7739 -1.1996
C -1.1082 0.4954 -0.4011
O -2.0630 -0.1116 0.0392
C 0.2831 -0.0079 -0.1831
C 1.3973 0.6276 -0.7195
C 2.6665 0.0982 -0.4863
C 2.8211 -1.0450 0.2756
C 1.6989 -1.6807 0.8189
O 1.9530 -2.7912 1.5555
C 0.8334 -3.4527 2.1175
C 0.4318 -1.1665 0.5883
H -2.4418 4.1865 -0.6036
H -4.1742 3.7094 -1.0323
H -3.4324 1.4654 -1.6065
H -0.6723 2.5616 -0.7667
H -0.8936 1.5865 -2.2023
H 1.2924 1.5213 -1.3161
H 3.5376 0.5834 -0.9028
H 3.7972 -1.4669 0.4671
H 1.2329 -4.2942 2.6728
H 0.1589 -3.8130 1.3396
H 0.2870 -2.7939 2.7936
H -0.4614 -1.6257 0.9819

Rotational constants (GHz): 1.756, 0.398, 0.331

## CC(=O)Nc1cc(/C=N/c2coc(Cl)c2)cc(OC(F)(F)F)n1, C13H9ClF3N3O3

32
CC(=O)Nc1cc(/C=N/c2coc(Cl)c2)cc(OC(F)(F)F)n1 C13H9ClF3N3O3
C 4.7967 0.3544 2.3502
C 3.4232 0.5659 1.7649
O 2.8886 1.6539 1.7077
N 2.8476 -0.5871 1.2845
C 1.6156 -0.7412 0.6544
C 0.7205 0.2977 0.4193
C -0.4785 -0.0157 -0.2197
C -1.4404 1.0628 -0.4774
N -2.5554 0.8294 -1.0553
C -3.4313 1.8861 -1.2762
C -4.6419 1.7183 -1.8733
O -5.2979 2.9071 -1.9678
C -4.4769 3.8327 -1.4183
Cl -5.0516 5.4248 -1.4044
C -3.3207 3.2938 -0.9731
C -0.7429 -1.3267 -0.5998
C 0.2374 -2.2589 -0.3066
O -0.0430 -3.5512 -0.6963
C 0.8595 -4.5424 -0.4823
F 2.0142 -4.3282 -1.0988
F 0.3247 -5.6455 -0.9794
F 1.1038 -4.7450 0.8055
N 1.3779 -2.0074 0.2964
H 4.8312 -0.5309 2.9827
H 5.0646 1.2316 2.9280
H 5.5183 0.2269 1.5436
H 3.3598 -1.4491 1.3732
H 0.9605 1.3012 0.7271
H -1.1414 2.0593 -0.1459
H -5.1442 0.8542 -2.2649
H -2.5193 3.8316 -0.5014
H -1.6588 -1.6024 -1.0965

Rotational constants (GHz): 0.321, 0.089, 0.070

## CC(=O)Nc1cc(/C=N\c2coc(Cl)c2)cc(OC(F)(F)F)n1, C13H9ClF3N3O3

32
CC(=O)Nc1cc(/C=N\c2coc(Cl)c2)cc(OC(F)(F)F)n1 C13H9ClF3N3O3
C -0.2963 4.9274 1.7399
C -0.8092 3.5555 1.3836
O -1.8043 3.0733 1.8828
N -0.0273 2.8929 0.4651
C -0.1811 1.5992 -0.0237
C -1.2118 0.7394 0.3409
C -1.2161 -0.5388 -0.2182
C -2.3273 -1.4577 0.1352
N -2.2956 -2.7097 0.3791
C -1.0966 -3.4215 0.4836
C -0.9805 -4.7303 0.1340
O 0.2775 -5.1864 0.3981
C 0.9414 -4.1507 0.9584
Cl 2.5407 -4.4511 1.4270
C 0.1770 -3.0391 1.0436
C -0.2352 -0.8974 -1.1333
C 0.7226 0.0640 -1.4212
O 1.6773 -0.3165 -2.3374
C 2.6779 0.5381 -2.6780
F 2.2307 1.6478 -3.2496
F 3.4364 0.8749 -1.6441
F 3.4318 -0.1037 -3.5538
N 0.7769 1.2652 -0.8975
H 0.1517 5.4339 0.8873
H 0.4600 4.8297 2.5183
H -1.1207 5.5147 2.1289
H 0.7773 3.3678 0.0907
H -1.9684 1.0617 1.0363
H -3.3088 -0.9911 0.1697
H -1.6671 -5.4320 -0.2999
H 0.4702 -2.0941 1.4620
H -0.2035 -1.8651 -1.6080

Rotational constants (GHz): 0.253, 0.152, 0.113

## COc1ccc(COC(=O)CCCO)cc1, C12H16O4

32
COc1ccc(COC(=O)CCCO)cc1 C12H16O4
C 0.7274 2.7140 4.2541
O 1.7207 1.8967 3.6648
C 1.2923 0.8893 2.8626
C 2.2953 0.0856 2.3139
C 1.9574 -0.9695 1.4884
C 0.6204 -1.2464 1.1855
C 0.2749 -2.3790 0.2713
O 0.5108 -2.0310 -1.1172
C -0.4488 -1.3132 -1.7084
O -1.4964 -1.0362 -1.1680
C -0.0339 -0.9075 -3.0963
C -1.1369 -0.3456 -3.9868
C -1.6800 1.0232 -3.5817
O -2.7381 0.9730 -2.6503
C -0.3660 -0.4379 1.7339
C -0.0435 0.6268 2.5740
H 1.2598 3.4393 4.8596
H 0.0613 2.1275 4.8886
H 0.1421 3.2335 3.4939
H 3.3249 0.3050 2.5563
H 2.7396 -1.5903 1.0706
H 0.9262 -3.2328 0.4344
H -0.7636 -2.6784 0.3854
H 0.4338 -1.7776 -3.5570
H 0.7649 -0.1712 -2.9734
H -1.9715 -1.0454 -4.0514
H -0.7152 -0.2600 -4.9900
H -2.0818 1.5231 -4.4618
H -0.8552 1.6422 -3.2051
H -2.4842 0.3389 -1.9686
H -1.4025 -0.6303 1.4942
H -0.8342 1.2346 2.9848

Rotational constants (GHz): 0.872, 0.249, 0.215

## OCC[C@H]1Cc2n[nH]nc2CC[C@H]1C(F)(F)F, C10H14F3N3O

31
OCC[C@H]1Cc2n[nH]nc2CC[C@H]1C(F)(F)F C10H14F3N3O
O 1.8284 -2.7964 1.2206
C 0.7115 -2.6482 0.3545
C -0.1199 -1.4133 0.6674
C 0.7112 -0.1296 0.7222
C 1.4828 0.1059 -0.5861
C 0.6007 0.1362 -1.7835
N 0.7599 -0.6638 -2.8377
N -0.2471 -0.3249 -3.6290
N -1.0596 0.6198 -3.1811
C -0.5359 0.9345 -1.9964
C -1.1250 1.9538 -1.0855
C -1.3738 1.4292 0.3299
C -0.0977 1.1228 1.1286
C -0.4477 1.1092 2.6061
F -1.4454 0.2613 2.9009
F 0.5924 0.7672 3.3766
F -0.8452 2.3232 3.0166
H 1.5012 -2.9371 2.1112
H 0.0728 -3.5343 0.3934
H 1.1252 -2.5909 -0.6505
H -0.8986 -1.3361 -0.0956
H -0.6312 -1.5611 1.6206
H 1.4736 -0.2665 1.4890
H 2.0296 1.0491 -0.5060
H 2.2274 -0.6774 -0.7158
H -0.3916 -0.7671 -4.5177
H -2.0651 2.2934 -1.5174
H -0.4653 2.8246 -1.0311
H -2.0082 0.5438 0.2887
H -1.9346 2.1911 0.8715
H 0.5752 1.9814 1.0351

Rotational constants (GHz): 0.672, 0.363, 0.266